Geometry, computed (isolated molecules, Å, at the energy minimum):

C=C[C@@]1(C(=O)N[C@@H]2CO[C@](C#N)(B(O)O)C2)NCCC[C@H]1C, C14H22BN3O4:

44
C=C[C@@]1(C(=O)N[C@@H]2CO[C@](C#N)(B(O)O)C2)NCCC[C@H]1C C14H22BN3O4
H 2.51 1.84 0.56
C -0.73 0.89 -1.89
H 0.96 2.87 -0.97
C 1.75 2.10 -2.81
H -0.37 -0.77 -3.16
C 0.49 0.80 -1.00
N 1.18 -0.46 -1.22
H -1.38 1.72 -1.67
H 0.44 -1.72 3.18
H -2.83 0.13 3.26
H 3.42 2.61 -0.72
H 2.30 -0.73 0.59
H -1.07 -3.12 0.61
H -2.67 0.60 1.55
H 2.05 1.15 -3.24
C 3.40 0.45 -0.80
C 1.46 1.97 -1.31
H -2.92 -1.09 -1.40
O -1.41 -2.29 2.54
O -0.49 2.11 0.79
O -3.15 -1.01 -0.47
C -2.32 -0.09 2.32
N -4.79 -2.52 2.82
C -1.02 0.06 -2.89
H -1.90 0.22 -3.50
H 2.55 2.82 -2.96
H 0.87 2.45 -3.35
H 3.70 0.40 -1.85
H 4.30 0.32 -0.20
N -0.12 -0.07 1.23
C 2.43 -0.68 -0.50
C -0.58 -1.35 3.23
H -0.88 -1.27 4.28
H 0.22 -0.94 0.87
C -0.07 1.02 0.43
C -3.78 -2.10 2.44
C 2.74 1.79 -0.50
C -0.81 -0.04 2.51
C -2.52 -1.57 1.93
B -2.39 -1.77 0.34
H -0.49 0.83 3.08
O -1.48 -2.66 -0.14
H 0.55 -1.25 -1.18
H 2.83 -1.64 -0.82

Rotational constants (GHz): 0.569, 0.197, 0.181

C=CC1(C(=O)Nc2ccccn2)CCCC1, C13H16N2O:

32
C=CC1(C(=O)Nc2ccccn2)CCCC1 C13H16N2O
N 0.07 -0.07 0.97
C -3.20 -0.78 0.04
C 2.83 -0.22 4.02
H 0.63 1.36 -3.38
C -0.89 -1.08 -1.79
C 2.22 0.70 1.88
C 0.03 0.62 -0.21
H -1.03 2.25 -1.96
C 1.64 -0.93 3.99
H -0.72 -0.66 1.20
H 2.40 1.33 1.02
C 1.05 -0.06 1.96
H 4.03 1.18 2.91
H -0.56 -1.86 -1.11
H -2.95 -1.77 -0.30
H -2.26 1.21 -2.67
C -0.24 0.71 -3.31
C -2.44 0.28 -0.26
H 1.15 -0.67 -2.38
O 0.88 1.41 -0.56
H 3.50 -0.31 4.85
C 0.16 -0.70 -2.84
N 0.76 -0.86 2.99
H -4.09 -0.67 0.64
C 3.12 0.61 2.94
H -2.73 1.26 0.11
C -1.25 1.24 -2.27
H 0.20 -1.43 -3.65
C -1.19 0.26 -1.08
H 1.37 -1.58 4.81
H -0.70 0.67 -4.30
H -1.80 -1.41 -2.27

Rotational constants (GHz): 1.097, 0.314, 0.273

C=C[C@@]1(C(=O)Nc2ccnnn2)C[C@@H](Cl)NC[C@H]1O, C11H14ClN5O2:

33
C=C[C@@]1(C(=O)Nc2ccnnn2)C[C@@H](Cl)NC[C@H]1O C11H14ClN5O2
N -1.09 -1.92 -3.08
C -1.32 0.81 1.81
H -0.38 -0.02 -1.95
H -0.59 3.00 1.66
H 1.14 2.93 -2.67
H -0.39 2.90 -1.63
H -2.32 1.16 2.04
N -1.27 -4.21 -3.25
C 0.46 -0.55 -0.15
O -0.83 2.88 0.73
H 2.21 1.32 -1.24
C 0.58 0.95 0.18
C -0.67 -4.34 -2.06
N -0.42 1.25 2.88
C 0.90 0.67 2.70
O 0.85 -1.43 0.59
C 0.60 2.52 -1.82
C 1.19 1.63 -1.02
C -0.49 -2.03 -1.89
H -0.54 -5.35 -1.72
H 1.71 2.21 1.48
C -0.24 -3.27 -1.31
C 1.51 1.15 1.39
H -1.53 1.27 -0.28
H 2.45 0.63 1.22
H -1.35 -0.28 1.70
H 0.90 -0.42 2.76
H 0.25 -3.37 -0.35
C -0.84 1.48 0.54
N -1.46 -3.00 -3.74
Cl 1.93 1.22 4.05
N -0.18 -0.80 -1.34
H -0.78 1.00 3.79

Rotational constants (GHz): 0.672, 0.187, 0.166

C=C[C@@]1(C(=O)Nc2ccnnn2)C[C@H](Cl)NC[C@H]1O, C11H14ClN5O2:

33
C=C[C@@]1(C(=O)Nc2ccnnn2)C[C@H](Cl)NC[C@H]1O C11H14ClN5O2
H 1.24 -1.06 -1.95
O -0.27 1.17 1.69
H -3.17 -0.20 -2.24
C 1.14 -1.22 2.38
C -0.60 -0.77 -1.38
H 0.89 -1.45 0.38
H -2.37 0.94 -0.04
H -1.30 -1.36 -0.79
N 1.84 -2.36 2.33
C -2.17 1.55 -2.07
H -1.52 2.13 -2.71
O 0.56 -1.58 -1.51
C -0.32 0.56 -0.64
H 0.39 0.37 3.64
C 0.82 1.29 -1.31
H -1.44 -1.49 -3.22
H 0.55 1.91 -2.16
C 2.10 1.23 -0.95
C 0.02 0.34 0.85
N 2.36 -2.88 3.42
C 1.53 -1.16 4.67
C 0.94 -0.55 3.58
C -1.61 1.41 -0.66
C -1.22 -0.52 -2.76
H 1.46 -0.73 5.66
H 2.45 0.66 -0.11
Cl -3.70 2.46 -1.99
N -2.43 0.29 -2.73
H -0.48 -0.03 -3.40
H 2.85 1.79 -1.50
H -1.41 2.39 -0.23
N 0.67 -0.83 1.14
N 2.23 -2.30 4.60

Rotational constants (GHz): 0.765, 0.171, 0.158

C=C[C@@]1(C(=O)OC)[C@@H]2CCO[C@@H]21, C9H12O3:

24
C=C[C@@]1(C(=O)OC)[C@@H]2CCO[C@@H]21 C9H12O3
C -1.34 0.54 0.17
H -0.42 3.73 -2.20
H 1.15 -0.37 1.88
H 0.14 0.65 2.91
O 0.86 -0.78 -2.32
O -1.71 -0.68 0.70
C 1.43 -2.73 -0.71
H -2.16 1.15 -0.19
H 1.60 -3.35 0.17
H 0.72 -3.20 -1.38
C -0.03 0.65 -0.64
H 2.36 -2.55 -1.24
H -1.64 -0.85 2.75
C 0.17 0.09 1.97
C -0.46 3.00 -1.41
O 0.89 -1.50 -0.21
H -0.59 -1.96 1.84
H 0.40 1.50 -2.58
H 0.02 2.11 1.00
C 0.62 -0.60 -1.15
H -0.89 3.32 -0.47
C -0.00 1.76 -1.62
C -0.13 1.05 0.83
C -0.96 -0.94 1.90

Rotational constants (GHz): 1.195, 1.012, 0.646

C=C[C@]1(C(=O)OC)[C@@H]2CCO[C@@H]21, C9H12O3:

24
C=C[C@]1(C(=O)OC)[C@@H]2CCO[C@@H]21 C9H12O3
C 0.78 0.80 -1.21
C -2.02 0.12 1.41
H 1.76 -1.21 2.52
H -1.46 -1.97 1.68
H -1.43 1.69 -0.11
H 0.97 -1.91 0.32
H 1.01 0.46 2.27
H 2.82 2.24 -2.00
H -3.19 -1.74 1.33
O 2.08 0.46 -1.24
O -1.94 -1.57 -0.29
C -2.18 -1.38 1.11
H -1.47 0.28 2.34
C 2.85 1.18 -2.21
C 0.01 -0.01 -0.22
C 0.76 -0.91 0.69
O 0.29 1.64 -1.92
H -1.52 -0.28 -1.86
H 2.45 1.00 -3.21
C -1.30 0.66 0.19
C -1.34 -0.43 -0.81
H -2.98 0.62 1.48
C 1.20 -0.54 1.89
H 3.86 0.79 -2.12

Rotational constants (GHz): 1.813, 0.683, 0.588